Isomers (computed, isolated molecules, 298.15 K, from a machine-learned potential, ±1 kJ/mol)

**C7H15NS**

isomer          enthalpy above the lowest of these (kJ/mol)
CSC/C=C\CN(C)C  6
CSC/C=C/CN(C)C  0

**C7H10BrN5O4**

isomer                        enthalpy above the lowest of these (kJ/mol)
O=C(OCBr)n1cc(NOCC/C=N/O)nn1  0
O=C(OCBr)n1cc(NOCC/C=N\O)nn1  0